**Proton affinities (calculated, gas phase, 298.15 K, from a machine-learned potential, ±0.03 eV)**

**O=C(CF)Nc1cccc(C(=O)O)c1**

{"ion_formed": "O=C(O)c1cccc(NC(=[OH+])CF)c1", "atom": "O", "proton_affinity_ev": 8.883}
{"ion_formed": "O=C(CF)Nc1cccc(C(O)=[OH+])c1", "atom": "O", "proton_affinity_ev": 8.688}

**O=C(CF)Nc1cccc(C2CC2)c1**

{"ion_formed": "[OH+]=C(CF)Nc1cccc(C2CC2)c1", "atom": "O", "proton_affinity_ev": 9.114}

**O=C(CF)Nc1cccc(CO)c1**

{"ion_formed": "OCc1cccc(NC(=[OH+])CF)c1", "atom": "O", "proton_affinity_ev": 9.145}
{"ion_formed": "O=C(CF)Nc1cccc(C[OH2+])c1", "atom": "O", "proton_affinity_ev": 8.383}